Enthalpies of isomers (computed, isolated molecules, 298.15 K)

C14H27BClNO3 (±0.013 eV):

| isomer | ΔH relative to the lowest isomer listed (eV) |
| --- | --- |
| C[C@@H](Cl)O[C@@H]1[C@@H]2[C@@H](C)CCC[C@]2(CN)CC[C@H]1B(O)O | 0.237 |
| C[C@@H](Cl)O[C@@H]1[C@H]2[C@@H](C)CCC[C@@]2(CN)CC[C@H]1B(O)O | 0.058 |
| C[C@@H](Cl)O[C@@H]1[C@H]2[C@@H](C)CCC[C@]2(CN)CC[C@@H]1B(O)O | 0.039 |
| C[C@@H](Cl)O[C@@H]1[C@@H]2[C@@H](C)CCC[C@@]2(CN)CC[C@@H]1B(O)O | 0.000 |

C15H17NO2S (±0.04 eV):

| isomer | ΔH relative to the lowest isomer listed (eV) |
| --- | --- |
| C#C[C@@H]1CCCS[C@H]1C(=O)c1ccc(NO)c(C)c1 | 3.103 |
| O=C(Nc1ccccc1)[C@@H]1C[C@@H]1O[C@H]1C[C@@H]2C[C@@H]2S1 | 1.704 |
| O=S(=O)(c1cc2ccccc2[nH]1)[C@@H]1CC[C@H]2CC[C@H]21 | 0.873 |
| CC(C)(C)c1cccc(S(=O)(=O)c2ccncc2)c1 | 0.546 |
| O=S(=O)(c1ccc2c(c1)CCCCC2)c1ccc[nH]1 | 0.415 |
| O=S(=O)(c1ccc2ccccc2c1)C1CCNCC1 | 0.132 |
| O=S(=O)(NC1CCCC1)c1cccc2ccccc12 | 0.051 |
| O=S(=O)(NC1CCCC1)c1ccc2ccccc2c1 | 0.000 |

C10H17NO (±0.02 eV):

| isomer | ΔH relative to the lowest isomer listed (eV) |
| --- | --- |
| C=C[C@@H](N/C=C\COC)C(=C)C | 2.587 |
| CN(C)CC(=O)/C=C/CC1CC1 | 2.203 |
| C=CC/C(=N\CC1CCC1)OC | 2.193 |
| CC(=O)[C@@H]1C=CCC[C@H]1N(C)C | 1.049 |
| CC(C)c1nc(C(C)(C)C)co1 | 0.000 |

C8H12O3 (±0.02 eV):

| isomer | ΔH relative to the lowest isomer listed (eV) |
| --- | --- |
| O=C(CCO)CC(=O)C1CC1 | 1.085 |
| C=C(CO/C=C/C)CC(=O)O | 0.991 |
| O=C(O)[C@@H]1C[C@@H](C2CC2)CO1 | 0.730 |
| CCCOC(=O)/C=C/C(C)=O | 0.343 |
| CCCC(=O)/C=C/CC(=O)O | 0.000 |

C9H15NO (±0.009 eV):

| isomer | ΔH relative to the lowest isomer listed (eV) |
| --- | --- |
| O=C[C@@H]1CC[C@H]2CCCN[C@@H]21 | 0.086 |
| O=C[C@@H]1CC[C@H]2CCCN[C@H]21 | 0.045 |
| O=C[C@@H]1CC[C@@H]2CCCN[C@H]21 | 0.023 |
| O=C[C@@H]1CC[C@@H]2CCCN[C@@H]21 | 0.000 |

C10H14O2S (±0.01 eV):

| isomer | ΔH relative to the lowest isomer listed (eV) |
| --- | --- |
| CC(=O)C/C=C/C=C\C=C/[S@@](C)=O | 0.172 |
| CC(=O)C/C=C/C=C/C=C\[S@@](C)=O | 0.096 |
| CC(=O)C/C=C/C=C\C=C\[S@@](C)=O | 0.041 |
| CC(=O)C/C=C/C=C/C=C/[S@@](C)=O | 0.000 |

C8H10N2O4S (±0.03 eV):

| isomer | ΔH relative to the lowest isomer listed (eV) |
| --- | --- |
| CS(=O)(=O)CNc1cccc([N+](=O)[O-])c1 | 3.523 |
| CS(=O)(=O)c1cccc(NC[N+](=O)[O-])c1 | 3.466 |
| NC(=O)c1cccc(S(=O)(=O)NCO)c1 | 0.193 |
| CS(=O)(=O)N(C(=O)O)c1ccc(N)cc1 | 0.000 |

C12H21BrFN3O (±0.012 eV):

| isomer | ΔH relative to the lowest isomer listed (eV) |
| --- | --- |
| NC[C@@]1(Br)CCCC[C@H]1/N=N/[C@@]1(F)CCCCO1 | 0.003 |
| NC[C@@]1(Br)CCCC[C@@H]1/N=N/[C@]1(F)CCCCO1 | 0.000 |